**Geometry of CC(C)CC(=O)CC(N)=O, C7H13NO2 (computed, gas phase, Å, at the energy minimum)**

23
C7H13NO2
C 0.041 -0.755 1.631
H 0.416 1.512 -1.571
C -1.330 1.978 -0.463
H -0.914 -0.274 1.420
N -2.638 1.660 -0.306
H 0.384 -2.090 -0.765
H -3.132 2.091 0.453
H -2.982 0.798 -0.698
H 1.219 0.587 0.457
H 2.291 -2.224 0.960
H 1.340 -0.832 -1.578
C 1.069 -0.493 0.536
H 3.155 -0.934 0.120
H -1.098 1.334 -2.487
C -0.609 1.159 -1.529
H 2.775 -0.772 1.836
O -0.766 2.854 0.161
H 0.399 -0.377 2.588
H -0.141 -1.826 1.734
O -1.761 -0.907 -1.313
C -0.693 -0.331 -1.244
C 2.403 -1.141 0.881
C 0.574 -1.018 -0.821

Rotational constants (GHz): 1.890, 0.890, 0.763